## Vibrations of O=C(Nc1ccccc1)N[C@H]1CCOCS1, C11H14N2O2S, calculated (isolated molecules, harmonic)

Frequencies (harmonic, cm-1): 27, 30, 45, 85, 96, 123, 189, 214, 234, 289, 350, 359, 391, 403, 416, 418, 460, 488, 509, 513, 593, 626, 648, 693, 710, 716, 751, 766, 793, 851, 855, 874, 891, 927, 967, 987, 1003, 1005, 1017, 1020, 1048, 1057, 1095, 1103, 1130, 1156, 1173, 1196, 1232, 1246, 1258, 1279, 1322, 1323, 1334, 1348, 1354, 1361, 1390, 1419, 1443, 1477, 1479, 1504, 1506, 1519, 1539, 1636, 1653, 1755, 3003, 3004, 3058, 3070, 3114, 3122, 3132, 3181, 3188, 3198, 3205, 3214, 3592, 3632
Zero-point energy: 6.657 eV
Entropy at 298.15 K (vibrations below 60 cm^-1 counted as 60): 504.0 J/(mol K)
Rotational constants (GHz): 0.806, 0.285, 0.245